Bond strengths of CC(=O)CB(O)O (calculated, gas phase, 298.15 K, ±1.8 kJ/mol)

bond	radicals formed	bond dissociation enthalpy (kJ/mol)
C-C	acetyl radical (C[C]=O) + [CH2]B(O)O	353.2
C-C	methyl radical ([CH3]) + O=[C]CB(O)O	360.5
C-H	CC(=O)[CH]B(O)O + hydrogen atom ([H])	385.4
C-H	[CH2]C(=O)CB(O)O + hydrogen atom ([H])	403.3
C-B	[CH2]C(C)=O + O[B]O	431.6
O-H	CC(=O)CB([O])O + hydrogen atom ([H])	486.3
B-O	CC(=O)C[B]O + hydroxyl radical ([OH])	629.3